**Computed enthalpies of isomers (gas phase, 298.15 K)**

C10H6N6 (±1.1 kJ/mol):

| isomer | relative enthalpy (kJ/mol) |
| --- | --- |
| C#Cc1ncnnc1/N=C/c1cccnn1 | 0 |
| C#Cc1ncnnc1/N=C\c1cccnn1 | 23 |

C11H11NO (±2 kJ/mol):

| isomer | relative enthalpy (kJ/mol) |
| --- | --- |
| Cc1ccc([C@H](C=O)CC#N)cc1 | 0 |
| N#CC[C@H](C=O)Cc1ccccc1 | 6 |
| C#CC[C@H](C=O)c1ccc(N)cc1 | 145 |
| CC#CC[C@H](C=O)c1ccncc1 | 161 |
| C#CCC[C@H](C=O)c1ccncc1 | 173 |

C8H10O5 (±1 kJ/mol):

| isomer | relative enthalpy (kJ/mol) |
| --- | --- |
| COC(=O)/C=C/C(=O)CC(=O)OC | 0 |
| COC(=O)/C=C\C(=O)CC(=O)OC | 8 |

C4H7NO3 (±0.8 kJ/mol):

| isomer | relative enthalpy (kJ/mol) |
| --- | --- |
| CO/C=C/C[N+](=O)[O-] | 0 |
| CO/C=C\C[N+](=O)[O-] | 7 |

C10H14N2 (±2 kJ/mol):

| isomer | relative enthalpy (kJ/mol) |
| --- | --- |
| c1[nH]nc2c1C[C@H]1CCCC[C@@H]21 | 0 |
| C#C[C@H]1CNC[C@@H]([C@H](N)C#C)C1 | 309 |

C9H9F3N2O (±1 kJ/mol):

| isomer | relative enthalpy (kJ/mol) |
| --- | --- |
| Nc1ccc(C/N=C\OC(F)(F)F)cc1 | 0 |
| Nc1ccc(C/N=C/OC(F)(F)F)cc1 | 1 |